Conformers of NC(=O)CC(=S)OCO (calculated, gas phase, atoms numbered as in the SMILES, hydrogens last, from a machine-learned potential, ±0.004 eV)

conformer	shape	ΔE (eV)
1	H10-N1-C2-O3 -176°; N1-C2-C4-C5 33°; C2-C4-C5-S6 100°; C4-C5-O7-C8 178°; C5-O7-C8-O9 -73°	0.000
2	H10-N1-C2-O3 -170°; N1-C2-C4-C5 -166°; C2-C4-C5-S6 95°; C4-C5-O7-C8 172°; C5-O7-C8-O9 73°	0.058
3	H10-N1-C2-O3 3°; N1-C2-C4-C5 167°; C2-C4-C5-S6 109°; C4-C5-O7-C8 173°; C5-O7-C8-O9 74°	0.060
4	H10-N1-C2-O3 176°; N1-C2-C4-C5 -169°; C2-C4-C5-S6 -100°; C4-C5-O7-C8 179°; C5-O7-C8-O9 73°	0.104
5	H10-N1-C2-O3 4°; N1-C2-C4-C5 152°; C2-C4-C5-S6 106°; C4-C5-O7-C8 -179°; C5-O7-C8-O9 -73°	0.104